Reaction enthalpies from bond strengths (computed, isolated molecules, 298.15 K, bond dissociation enthalpies in kcal/mol, from a machine-learned potential, ±0.6 kcal/mol)

CS(=O)C=Cc1cccc(S)c1 + ClCl → CS(=O)C=Cc1cc(S)ccc1Cl + Cl
Broken: C-H in CS(=O)C=Cc1cccc(S)c1 112.8, Cl-Cl in ClCl 57.8
Formed: C-Cl in CS(=O)C=Cc1cc(S)ccc1Cl 95.4, H-Cl in Cl 103.0
ΔH = 170.6 - 198.4 = -27.8 kcal/mol